# Conformers, computed (isolated molecules, atoms numbered as in the SMILES, hydrogens last, machine-learned potential, ±0.4 kJ/mol)

## O=C(Nc1ccccc1)c1ccc2cccnc2c1

conformer: shape, ΔE (kJ/mol)
1: O1-C2-N3-C4 1°; C2-N3-C4-C5 11°; O1-C2-C10-C11 25°, 0.0
2: O1-C2-N3-C4 -1°; C2-N3-C4-C5 173°; O1-C2-C10-C11 153°, 5.6
3: O1-C2-N3-C4 160°; C2-N3-C4-C5 146°; O1-C2-C10-C11 -35°, 14.7
4: O1-C2-N3-C4 159°; C2-N3-C4-C5 147°; O1-C2-C10-C11 139°, 16.5

## O=C(Nc1ccccc1)c1cccc2c1NCCC2

1: O1-C2-N3-C4 -1°; C2-N3-C4-C5 166°; O1-C2-C10-C11 151°; hydrogen bond N16-H···O1 1.91 Å, 0.0
2: O1-C2-N3-C4 -3°; C2-N3-C4-C5 168°; O1-C2-C10-C11 155°; hydrogen bond N16-H···O1 1.89 Å, 1.0
3: O1-C2-N3-C4 -2°; C2-N3-C4-C5 178°; O1-C2-C10-C11 -33°, 12.2
4: O1-C2-N3-C4 156°; C2-N3-C4-C5 150°; O1-C2-C10-C11 141°; hydrogen bond N16-H···O1 1.97 Å, 12.8

## O=C(Nc1ccccc1)c1cccc2ccncc12

1: O1-C2-N3-C4 1°; C2-N3-C4-C5 169°; O1-C2-C10-C11 132°, 0.0
2: O1-C2-N3-C4 -2°; C2-N3-C4-C5 -2°; O1-C2-C10-C11 -45°, 2.0
3: O1-C2-N3-C4 -167°; C2-N3-C4-C5 39°; O1-C2-C10-C11 -125°, 9.5
4: O1-C2-N3-C4 -170°; C2-N3-C4-C5 -141°; O1-C2-C10-C11 53°, 9.5